## Conformers of CC#C[C@H]1CC[C@@H]1[SiH3], calculated (gas phase, atoms numbered as in the SMILES, hydrogens last, from a machine-learned potential, ±0.1 kcal/mol)

| conformer | shape | energy above the lowest (kcal/mol) |
| --- | --- | --- |
| 1 | differs in other angles | 0.00 |
| 2 | differs in other angles | 0.98 |